**Vibrations (calculated, isolated molecules, harmonic)**

CC(C)(C)/C=C/C(=O)Cc1ccccc1, C14H18O:

Vibrational wavenumbers, cm⁻¹: 18, 27, 40, 87, 107, 124, 158, 200, 232, 273, 281, 302, 312, 318, 343, 384, 411, 425, 458, 474, 516, 533, 580, 628, 695, 714, 750, 779, 824, 856, 862, 898, 932, 946, 949, 958, 964, 975, 991, 1008, 1012, 1019, 1050, 1051, 1056, 1100, 1156, 1174, 1202, 1219, 1222, 1243, 1287, 1301, 1304, 1319, 1341, 1344, 1369, 1398, 1404, 1429, 1481, 1486, 1490, 1491, 1494, 1510, 1511, 1526, 1533, 1632, 1653, 1688, 1725, 3026, 3028, 3034, 3062, 3102, 3106, 3110, 3111, 3114, 3115, 3116, 3144, 3165, 3176, 3187, 3188, 3196, 3208
Zero-point energy: 178.3 kcal/mol
Entropy at 298.15 K (vibrations below 60 cm^-1 counted as 60): 513.9 J/(mol K)
Rotational constants (GHz): 0.822, 0.381, 0.307

COC(=S)CC=O, C4H6O2S:

Vibrational wavenumbers, cm⁻¹: 33, 68, 156, 198, 248, 278, 374, 451, 571, 638, 731, 817, 977, 1041, 1074, 1170, 1180, 1206, 1249, 1299, 1337, 1405, 1456, 1487, 1490, 1500, 1784, 2963, 3062, 3067, 3146, 3148, 3183
Zero-point energy: 61.2 kcal/mol
Entropy at 298.15 K (vibrations below 60 cm^-1 counted as 60): 373.3 J/(mol K)
Rotational constants (GHz): 3.511, 1.374, 1.087

NCc1cccc(S(=O)(=O)NC[N+](=O)[O-])c1, C8H11N3O4S:

Vibrational wavenumbers, cm⁻¹: 31, 49, 60, 66, 89, 124, 145, 159, 227, 240, 260, 297, 335, 338, 360, 382, 436, 450, 493, 522, 535, 573, 590, 607, 635, 700, 711, 732, 814, 821, 861, 894, 897, 920, 943, 946, 1005, 1014, 1063, 1104, 1105, 1115, 1163, 1186, 1196, 1204, 1246, 1261, 1321, 1342, 1359, 1370, 1393, 1406, 1410, 1461, 1466, 1488, 1498, 1514, 1621, 1627, 1645, 1674, 3055, 3103, 3105, 3173, 3184, 3190, 3200, 3216, 3490, 3572, 3583
Zero-point energy: 129.2 kcal/mol
Entropy at 298.15 K (vibrations below 60 cm^-1 counted as 60): 519.6 J/(mol K)
Rotational constants (GHz): 0.681, 0.439, 0.341